**Conformers, computed (gas phase, atoms numbered as in the SMILES, hydrogens last, ±0.4 kJ/mol)**

N#CN(C(=O)O)C(=O)O

| conformer | shape | relative energy (kJ/mol) |
| --- | --- | --- |
| 1 | C2-N3-C4-O5 0°; N3-C4-O6-H10 0°; C2-N3-C7-O8 180°; N3-C7-O9-H11 180°; hydrogen bond O6-H···O8 1.68 Å | 0.00 |
| 2 | C2-N3-C4-O5 -180°; N3-C4-O6-H10 0°; C2-N3-C7-O8 0°; N3-C7-O9-H11 0°; hydrogen bond O9-H···O5 1.67 Å | 8.25 |
| 3 | C2-N3-C4-O5 179°; N3-C4-O6-H10 180°; C2-N3-C7-O8 180°; N3-C7-O9-H11 180° | 18.85 |
| 4 | C2-N3-C4-O5 0°; N3-C4-O6-H10 180°; C2-N3-C7-O8 179°; N3-C7-O9-H11 180° | 19.75 |

N#CN(C(=O)O)[N+](=O)[O-]

| conformer | shape | relative energy (kJ/mol) |
| --- | --- | --- |
| 1 | C2-N3-C4-O5 0°; N3-C4-O6-H10 0°; C2-N3-N7-O8 0°; hydrogen bond O6-H···O9 1.69 Å | 0.00 |
| 2 | C2-N3-C4-O5 159°; N3-C4-O6-H10 178°; C2-N3-N7-O8 -12° | 7.63 |
| 3 | C2-N3-C4-O5 180°; N3-C4-O6-H10 -180°; C2-N3-N7-O8 -180° | 8.35 |
| 4 | C2-N3-C4-O5 10°; N3-C4-O6-H10 179°; C2-N3-N7-O8 11° | 10.32 |
| 5 | C2-N3-C4-O5 -157°; N3-C4-O6-H10 0°; C2-N3-N7-O8 11° | 23.74 |

N#CN(C(=O)O)c1ccc(Cl)cc1

| conformer | shape | relative energy (kJ/mol) |
| --- | --- | --- |
| 1 | C2-N3-C4-O5 175°; N3-C4-O6-H14 180°; C2-N3-C7-C8 145° | 0.00 |
| 2 | C2-N3-C4-O5 -5°; N3-C4-O6-H14 -179°; C2-N3-C7-C8 130° | 6.61 |
| 3 | C2-N3-C4-O5 176°; N3-C4-O6-H14 2°; C2-N3-C7-C8 142° | 13.96 |
| 4 | C2-N3-C4-O5 4°; N3-C4-O6-H14 2°; C2-N3-C7-C8 69° | 25.00 |

N#CN(CN)C(=O)O

| conformer | shape | relative energy (kJ/mol) |
| --- | --- | --- |
| 1 | C2-N3-C4-N5 93°; N3-C4-N5-H11 63°; C2-N3-C6-O7 -171°; N3-C6-O8-H13 180° | 0.00 |
| 2 | C2-N3-C4-N5 92°; N3-C4-N5-H11 63°; C2-N3-C6-O7 6°; N3-C6-O8-H13 -179° | 7.97 |
| 3 | C2-N3-C4-N5 89°; N3-C4-N5-H11 -147°; C2-N3-C6-O7 -169°; N3-C6-O8-H13 -180° | 9.64 |
| 4 | C2-N3-C4-N5 101°; N3-C4-N5-H11 63°; C2-N3-C6-O7 -174°; N3-C6-O8-H13 0° | 12.97 |